**Calculated conformers (gas phase, atoms numbered as in the SMILES, hydrogens last, ±0.1 kcal/mol)**

NNC#C[C@@H]1NO[C@@H]2NC[C@@H](F)CN[C@H]12:

| conformer | shape | ΔE (kcal/mol) |
| --- | --- | --- |
| 1 | H16-N1-N2-C3 -82° | 0.00 |
| 2 | H16-N1-N2-C3 -82° | 1.43 |
| 3 | H16-N1-N2-C3 -32° | 1.67 |
| 4 | H16-N1-N2-C3 89° | 2.34 |
| 5 | H16-N1-N2-C3 -33° | 3.53 |

NNC#C[C@@H]1NO[C@@H]2NC[C@H](F)CN[C@@H]12:

| conformer | shape | ΔE (kcal/mol) |
| --- | --- | --- |
| 1 | H16-N1-N2-C3 -33° | 0.00 |
| 2 | H16-N1-N2-C3 -83° | 2.53 |
| 3 | H16-N1-N2-C3 83° | 2.64 |
| 4 | H16-N1-N2-C3 34° | 2.70 |
| 5 | H16-N1-N2-C3 -33° | 2.71 |